Six-legged bug cut from potassium bromide, K29Br29, computed:

Root-mean-square spreads of the atoms along three axes (Å): as cut 6.5 × 6.0 × 3.2, relaxed 5.7 × 3.8 × 2.8

Energy released: 28.3 eV, ±2%